Computed bond dissociation enthalpies (isolated molecules, 298.15 K, from a machine-learned potential, ±0.02 eV)

O=C(NCO)OCCO:

| bond | radicals formed | bond dissociation enthalpy (eV) |
| --- | --- | --- |
| C-N | O=[C]OCCO + [NH]CO | 4.459 |
| C-N | [NH]C(=O)OCCO + [CH2]O | 4.270 |
| C-O | [CH2]NC(=O)OCCO + [OH] | 4.012 |
| C-O | O=[C]NCO + [O]CCO | 4.355 |
| C-O | [O]C(=O)NCO + [CH2]CO | 3.965 |
| C-C | [CH2]OC(=O)NCO + [CH2]O | 3.776 |
| C-O | [CH2]COC(=O)NCO + [OH] | 4.134 |
| N-H | O=C([N]CO)OCCO + [H] | 4.723 |
| C-H | O=C(N[CH]O)OCCO + [H] | 4.102 |
| O-H | [O]CNC(=O)OCCO + [H] | 4.629 |
| C-H | O=C(NCO)O[CH]CO + [H] | 4.291 |
| C-H | O=C(NCO)OC[CH]O + [H] | 4.117 |
| O-H | [O]CCOC(=O)NCO + [H] | 4.613 |

O=C(NCO)OCCl:

| bond | radicals formed | bond dissociation enthalpy (eV) |
| --- | --- | --- |
| C-N | O=[C]OCCl + [NH]CO | 4.434 |
| C-N | [NH]C(=O)OCCl + [CH2]O | 4.229 |
| C-O | [CH2]NC(=O)OCCl + [OH] | 4.023 |
| C-O | O=[C]NCO + [O]CCl | 4.148 |
| C-O | [O]C(=O)NCO + [CH2]Cl | 3.725 |
| C-Cl | [CH2]OC(=O)NCO + [Cl] | 3.508 |
| N-H | O=C([N]CO)OCCl + [H] | 4.774 |
| C-H | O=C(N[CH]O)OCCl + [H] | 4.108 |
| O-H | [O]CNC(=O)OCCl + [H] | 4.579 |
| C-H | O=C(NCO)O[CH]Cl + [H] | 4.204 |

O=C(NCO)OCO:

| bond | radicals formed | bond dissociation enthalpy (eV) |
| --- | --- | --- |
| C-N | O=[C]OCO + [NH]CO | 4.533 |
| C-N | [NH]C(=O)OCO + [CH2]O | 4.314 |
| C-O | [CH2]NC(=O)OCO + [OH] | 4.047 |
| C-O | O=[C]NCO + [O]CO | 4.359 |
| C-O | [O]C(=O)NCO + [CH2]O | 4.119 |
| C-O | [CH2]OC(=O)NCO + [OH] | 4.395 |
| N-H | O=C([N]CO)OCO + [H] | 4.779 |
| C-H | O=C(N[CH]O)OCO + [H] | 4.103 |
| O-H | [O]CNC(=O)OCO + [H] | 4.662 |
| C-H | O=C(NCO)O[CH]O + [H] | 4.258 |
| O-H | [O]COC(=O)NCO + [H] | 4.668 |

O=C(NCO)OCS:

| bond | radicals formed | bond dissociation enthalpy (eV) |
| --- | --- | --- |
| C-N | O=[C]OCS + [NH]CO | 4.506 |
| C-N | [NH]C(=O)OCS + [CH2]O | 4.295 |
| C-O | [CH2]NC(=O)OCS + [OH] | 4.045 |
| C-O | O=[C]NCO + [O]CS | 4.353 |
| C-O | [O]C(=O)NCO + [CH2]S | 3.674 |
| C-S | [CH2]OC(=O)NCO + [SH] | 3.243 |
| N-H | O=C([N]CO)OCS + [H] | 4.762 |
| C-H | O=C(N[CH]O)OCS + [H] | 4.301 |
| O-H | [O]CNC(=O)OCS + [H] | 4.660 |
| C-H | O=C(NCO)O[CH]S + [H] | 4.212 |
| S-H | O=C(NCO)OC[S] + [H] | 3.813 |

O=C(NCO)OC[N+](=O)[O-]:

| bond | radicals formed | bond dissociation enthalpy (eV) |
| --- | --- | --- |
| C-N | O=[C]OC[N+](=O)[O-] + [NH]CO | 4.641 |
| C-N | [NH]C(=O)OC[N+](=O)[O-] + [CH2]O | 4.338 |
| C-O | [CH2]NC(=O)OC[N+](=O)[O-] + [OH] | 4.053 |
| C-O | O=[C]NCO + [O]C[N+](=O)[O-] | 4.347 |
| C-O | [O]C(=O)NCO + [CH2][N+](=O)[O-] | 3.870 |
| N-H | O=C([N]CO)OC[N+](=O)[O-] + [H] | 4.825 |
| C-H | O=C(N[CH]O)OC[N+](=O)[O-] + [H] | 4.128 |
| O-H | [O]CNC(=O)OC[N+](=O)[O-] + [H] | 4.666 |
| C-H | O=C(NCO)O[CH][N+](=O)[O-] + [H] | 4.330 |
| C-N | [CH2]OC(=O)NCO + O=[N+][O-] | 2.570 |

O=C(NCO)OCc1ccccc1:

| bond | radicals formed | bond dissociation enthalpy (eV) |
| --- | --- | --- |
| C-N | O=[C]OCc1ccccc1 + [NH]CO | 4.457 |
| C-N | [NH]C(=O)OCc1ccccc1 + [CH2]O | 4.276 |
| C-O | [CH2]NC(=O)OCc1ccccc1 + [OH] | 4.052 |
| C-O | O=[C]NCO + [O]Cc1ccccc1 | 4.378 |
| C-O | [O]C(=O)NCO + [CH2]c1ccccc1 | 3.383 |
| C-C | [CH2]OC(=O)NCO + [c]1ccccc1 | 4.425 |
| N-H | O=C([N]CO)OCc1ccccc1 + [H] | 4.740 |
| C-H | O=C(N[CH]O)OCc1ccccc1 + [H] | 4.097 |
| O-H | [O]CNC(=O)OCc1ccccc1 + [H] | 4.659 |
| C-H | O=C(NCO)O[CH]c1ccccc1 + [H] | 3.832 |
| C-H | O=C(NCO)OCc1[c]cccc1 + [H] | 4.890 |
| C-H | O=C(NCO)OCc1c[c]ccc1 + [H] | 4.888 |
| C-H | O=C(NCO)OCc1cc[c]cc1 + [H] | 4.889 |

O=C(NCS)OCBr:

| bond | radicals formed | bond dissociation enthalpy (eV) |
| --- | --- | --- |
| C-N | O=[C]OCBr + [NH]CS | 4.477 |
| C-N | [NH]C(=O)OCBr + [CH2]S | 3.999 |
| C-S | [CH2]NC(=O)OCBr + [SH] | 3.012 |
| C-O | O=[C]NCS + [O]CBr | 4.221 |
| C-O | [O]C(=O)NCS + [CH2]Br | 3.829 |
| C-Br | [CH2]OC(=O)NCS + [Br] | 2.969 |
| N-H | O=C([N]CS)OCBr + [H] | 4.724 |
| C-H | O=C(N[CH]S)OCBr + [H] | 4.021 |
| S-H | O=C(NC[S])OCBr + [H] | 3.841 |
| C-H | O=C(NCS)O[CH]Br + [H] | 4.325 |

O=C(NCS)OCC(F)(F)F:

| bond | radicals formed | bond dissociation enthalpy (eV) |
| --- | --- | --- |
| C-N | O=[C]OCC(F)(F)F + [NH]CS | 4.482 |
| C-N | [NH]C(=O)OCC(F)(F)F + [CH2]S | 3.984 |
| C-S | [CH2]NC(=O)OCC(F)(F)F + [SH] | 3.013 |
| C-O | O=[C]NCS + [O]CC(F)(F)F | 4.353 |
| C-O | [O]C(=O)NCS + [CH2]C(F)(F)F | 3.862 |
| C-C | [CH2]OC(=O)NCS + F[C](F)F | 4.181 |
| C-F | O=C(NCS)OC[C](F)F + [F] | 5.504 |
| N-H | O=C([N]CS)OCC(F)(F)F + [H] | 4.735 |
| C-H | O=C(N[CH]S)OCC(F)(F)F + [H] | 4.069 |
| S-H | O=C(NC[S])OCC(F)(F)F + [H] | 3.833 |
| C-H | O=C(NCS)O[CH]C(F)(F)F + [H] | 4.324 |